## Geometry, computed (isolated molecules, Å, at the energy minimum)

40
C13H25NO
H 2.1694 -1.6945 0.2095
H 1.4101 1.1062 -0.6208
H -2.4218 0.2732 -3.1259
C -0.1324 0.1186 1.4566
C 0.9757 -1.3463 -1.5122
H -1.8509 -0.2474 2.7284
C 0.2113 -1.2691 0.9225
C 1.8179 0.4416 0.1477
C -0.8727 0.2387 2.7754
C -1.0360 1.7195 3.1271
H 0.4873 2.7773 1.0141
H 0.9232 2.0510 3.9477
H 0.0093 -2.3274 2.5494
H -0.2951 -0.2550 3.5626
H -1.0450 1.1879 -3.7551
O 0.7243 -2.1339 1.9397
H 0.2457 -0.9282 -3.9864
H 0.1448 3.5108 3.3642
H 1.8134 0.3534 2.2895
H 2.9025 0.5394 0.1103
H 1.8396 -1.1762 -2.1735
C 1.0574 2.2986 1.8181
C -1.3343 -2.2332 -3.3675
C 0.3045 2.4549 3.1406
H -1.6916 2.1868 2.3859
H 0.0175 0.3936 -1.8917
C 1.2202 0.8247 1.4968
H 2.0248 2.8029 1.8695
C -0.6237 -0.8898 -3.3110
H -1.6693 -2.4413 -4.3836
H -0.6862 -3.0508 -3.0578
H -2.2025 -2.2149 -2.7086
H 0.7372 -2.4092 -1.5700
H -1.8871 0.0405 -4.7964
C -1.5490 0.2205 -3.7771
H -0.7318 0.6054 0.6749
H -1.5278 1.8260 4.0951
H -0.6436 -1.7396 0.4316
C 1.3611 -1.0200 -0.0762
N -0.1963 -0.5947 -1.9439
SMILES: CC(C)NC[C@H]1C[C@H]2CCCC[C@@H]2[C@@H]1O

30
C10H18OS
H 1.0124 0.3624 -2.7719
O -0.8156 -0.8731 -0.4495
H -3.9221 -0.9748 2.0830
H -3.6046 -2.6574 2.6980
H 3.8153 1.4953 -0.6778
H 1.9055 3.0804 -0.3885
H -1.5481 -0.3343 2.5708
C 1.7189 0.9799 -0.8300
H 1.3551 2.7479 -2.0357
C -1.7854 -1.3872 2.5256
H -2.7699 -1.4103 -0.8158
H 1.2913 -0.9721 -1.6359
H -1.2207 -2.0109 3.2003
C -2.1446 -1.9496 1.1818
H 0.2400 2.5712 -0.6848
C -2.1702 -1.0288 0.0107
H -2.5622 -0.0479 0.2837
H 2.2872 1.1819 1.2377
C -0.5761 -0.0113 -1.4346
H 3.5274 -0.1766 -1.1689
C 1.2743 2.4299 -0.9957
H 3.2859 1.1396 -2.3241
H 0.6003 0.7123 1.0202
C 0.8927 0.0396 -1.7394
C -3.2074 -1.7711 2.2295
H -1.8282 -2.9618 0.9738
H 1.8780 -0.4756 0.7770
C 3.1739 0.8496 -1.2785
S -1.7135 0.8805 -2.1983
C 1.6104 0.5725 0.6374
SMILES: CC(C)(C)CC(=S)OCC1CC1

22
C9H11NO
C -1.9108 0.2291 0.1679
H -1.3174 -1.3769 -1.1665
C 0.6280 0.2645 0.3162
N 2.9708 1.0320 -1.0652
H -0.3134 -2.3068 0.9420
H -1.1193 1.1455 -1.3346
O -1.8970 1.2546 -0.7802
H 1.0720 -1.6844 -0.5079
C -1.9168 -1.2454 -0.2652
H -2.7531 0.4370 0.8250
C 1.3661 -0.6475 -0.4336
C 2.5154 -0.2205 -1.0923
H 0.5669 2.3384 0.8974
C -1.0878 -1.5470 1.0035
C 2.2554 1.9080 -0.3521
C -0.6437 -0.0678 1.0398
C 1.0993 1.5790 0.3407
H -2.8780 -1.7356 -0.3953
H 2.6292 2.9237 -0.3358
H 3.0996 -0.9254 -1.6700
H -0.6348 0.4176 2.0146
H -1.7305 -1.7722 1.8518
SMILES: O[C@H]1CC[C@H]1c1ccncc1

22
C9H11NO
C 0.2035 -0.4632 -0.6656
H -1.7058 1.4576 0.0090
H 1.1683 -1.8583 0.6631
C -0.4899 -1.4833 -2.7233
C 0.6929 -1.7154 -0.2981
H -0.8095 0.5857 -2.2531
C -0.4047 -0.3576 -1.9121
C 0.0195 0.5288 1.7551
H -0.5113 2.7170 -0.3660
H -0.7948 -0.1850 1.8774
H 0.9287 -3.7595 -0.9092
C -0.5133 1.9709 1.7743
O 1.0265 0.1239 2.6437
C 0.3323 0.7073 0.2537
N -0.0228 -2.6854 -2.3802
H -0.9580 -1.4165 -3.6974
H -1.3715 2.1940 2.4019
C 0.5560 -2.7797 -1.1791
H 0.2949 2.6681 2.0007
H 1.3316 1.1459 0.1642
C -0.7158 1.8443 0.2473
H 1.7433 0.7602 2.5938
SMILES: O[C@H]1CC[C@@H]1c1ccncc1

30
C13H16O
O 3.4151 -0.3084 -0.5563
C -0.0410 -1.6407 -2.0796
H -2.7384 0.4294 1.4608
H -1.4642 -3.0032 -1.1025
H -0.0943 -1.1214 -3.0360
H -2.9067 -0.7875 -0.4384
C 0.1237 1.9574 0.5061
C -0.8526 -0.1512 -0.3990
C 1.2989 -1.3406 0.0811
C 2.7389 -1.5433 -0.3525
H 0.6310 -2.4897 -2.2046
H -2.1227 -2.1940 -2.5093
C -1.8841 -0.9279 -0.7611
H 0.9556 1.8481 -0.1763
H 1.2914 -0.7408 0.9965
C -1.4597 -2.0587 -1.6546
H 0.8548 -2.3069 0.3394
C 0.0792 3.0579 1.3560
H -1.0167 4.0725 2.8997
H 3.4410 0.1518 0.2851
C -0.8969 1.0014 0.5133
H -2.8252 2.3804 2.9527
C -1.9544 1.1726 1.4155
H 2.7838 -2.0584 -1.3116
C -0.9827 3.2201 2.2363
H 1.0336 0.1416 -1.4349
C -1.9999 2.2695 2.2631
C 0.4436 -0.6625 -0.9935
H 0.8754 3.7886 1.3262
H 3.2735 -2.1560 0.3783
SMILES: OCC[C@H]1CCC=C1c1ccccc1

42
C14H20ClN5O2
O 0.3684 -1.7921 -2.2957
C 0.7184 -0.8344 1.9893
C -0.3067 3.1912 -0.2310
H 0.5135 -1.7225 2.5893
C -0.6509 -1.4441 -1.4090
H -0.7985 3.3212 -1.1974
N -1.9690 -2.7651 0.2701
H -2.2249 -0.3416 -1.5141
N -0.1482 -0.6170 -0.3486
H 1.4022 2.6373 -2.3346
C -0.3993 0.1758 2.2894
H -2.2511 -5.6955 -1.0787
C -2.0092 -4.6718 -0.8538
H 1.2800 4.5358 -0.7542
C 1.1771 3.5148 -0.3849
H 0.8449 1.8765 1.8462
H -0.2903 0.9299 -1.7077
H 2.9043 2.7435 -1.4296
H -1.3380 -0.2514 1.9412
Cl -2.3495 1.4837 0.0901
H 1.8432 -1.1500 0.1429
H -0.8032 2.2789 2.2642
H 2.1551 0.9852 0.1088
H 1.6795 3.4799 0.5845
H -0.7903 3.8730 0.4700
C -0.5479 1.7534 0.2293
N 3.0185 0.1303 2.8036
C 2.0066 -0.3123 2.4579
C 0.1489 0.7698 -0.7239
C 1.8394 2.5294 -1.3378
H 0.6216 -2.3467 0.4605
H -0.4604 0.2734 3.3741
H 0.0730 -2.5661 -2.7903
O -1.6293 -0.7632 -2.1483
C 1.6408 1.0998 -0.8482
C -0.1944 1.5698 1.7015
C 0.8213 -1.2804 0.5012
N -1.2803 -3.8564 -1.5868
C -1.2875 -2.7069 -0.8584
H -2.9876 -4.3828 1.0097
N -2.4250 -4.0390 0.2529
H 2.0848 0.3864 -1.5437
SMILES: N#C[C@H]1CC[C@@]2(Cl)CCCC[C@H]2N(C(O)(O)c2nc[nH]n2)C1